# Tautomeric equilibria, calculated (isolated molecules, 298.15 K, ±0.014 eV)

{"tautomer_a": "C=C(C)C(C)N=O", "tautomer_b": "C=C(C)C(C)=NO", "delta_h_a_to_b_ev": -0.881, "delta_g_a_to_b_ev": -0.864, "b_at_equilibrium": ">99"}
{"tautomer_a": "NC(CBr)CC(=O)O", "tautomer_b": "NC(C=C(O)O)CBr", "delta_h_a_to_b_ev": 0.808, "delta_g_a_to_b_ev": 0.835, "b_at_equilibrium": "<1"}
{"tautomer_a": "CSCC(=O)CSC", "tautomer_b": "CSC=C(O)CSC", "delta_h_a_to_b_ev": 0.333, "delta_g_a_to_b_ev": 0.320, "b_at_equilibrium": "<1"}
{"tautomer_a": "O=C=CCC=O", "tautomer_b": "O=CCC#CO", "delta_h_a_to_b_ev": 1.302, "delta_g_a_to_b_ev": 1.258, "b_at_equilibrium": "<1"}
{"tautomer_a": "O=C=CCC=O", "tautomer_b": "O=C=CC=CO", "delta_h_a_to_b_ev": 0.193, "delta_g_a_to_b_ev": 0.197, "b_at_equilibrium": "<1"}